Conformers of Cc1cc(N(P(C)C)S(=O)(=O)c2snnc2S(N)(=O)=O)sc1Br, computed (isolated molecules, atoms numbered as in the SMILES, hydrogens last, ±0.4 kJ/mol)

{"conformer": "1", "shape": "C3-C4-N5-P6 -85°; C4-N5-P6-C7 -66°; C4-N5-S9-O10 -173°; N5-S9-C12-S13 109°; N15-C16-S17-N18 118°; hydrogen bond N18-H···O10 2.05 Å", "delta_e_kj_per_mol": 0.00}
{"conformer": "2", "shape": "C3-C4-N5-P6 -94°; C4-N5-P6-C7 61°; C4-N5-S9-O10 176°; N5-S9-C12-S13 -108°; N15-C16-S17-N18 -117°; hydrogen bond N18-H···O10 2.05 Å", "delta_e_kj_per_mol": 0.91}
{"conformer": "3", "shape": "C3-C4-N5-P6 -86°; C4-N5-P6-C7 53°; C4-N5-S9-O10 109°; N5-S9-C12-S13 -113°; N15-C16-S17-N18 -116°; hydrogen bond N18-H···O11 2.03 Å", "delta_e_kj_per_mol": 5.84}
{"conformer": "4", "shape": "C3-C4-N5-P6 89°; C4-N5-P6-C7 -133°; C4-N5-S9-O10 -67°; N5-S9-C12-S13 -107°; N15-C16-S17-N18 -117°; hydrogen bond N18-H···O11 2.04 Å", "delta_e_kj_per_mol": 8.13}